Bond strengths (calculated, isolated molecules, 298.15 K, from a machine-learned potential, ±0.5 kcal/mol)

CSC(C)(C)CN(C)C

bond,radicals formed,bond dissociation enthalpy (kcal/mol)
C-S,C[S] + C[C](C)CN(C)C,68.3
C-C,CS[C](C)C + [CH2]N(C)C,72.2
C-S,[CH3] + CN(C)CC(C)(C)[S],73.3
C-N,C[N]CC(C)(C)SC + [CH3],75.8
C-N,[CH2]C(C)(C)SC + C[N]C,76.4
C-C,CS[C](C)CN(C)C + [CH3],79.8
C-H,CSC(C)(C)[CH]N(C)C + [H],90.4
C-H,[CH2]N(C)CC(C)(C)SC + [H],91.2
C-H,[CH2]SC(C)(C)CN(C)C + [H],93.2
C-H,[CH2]C(C)(CN(C)C)SC + [H],100.7

CSC(C)(C)CNC(C)=O

bond,radicals formed,bond dissociation enthalpy (kcal/mol)
C-S,C[S] + C[C](C)CNC(C)=O,72.7
C-S,[CH3] + CC(=O)NCC(C)(C)[S],73.8
C-C,CS[C](C)C + [CH2]NC(C)=O,78.1
C-C,CS[C](C)CNC(C)=O + [CH3],84.1
C-C,CSC(C)(C)CN[C]=O + [CH3],88.6
C-H,CSC(C)(C)[CH]NC(C)=O + [H],92.0
C-H,[CH2]SC(C)(C)CNC(C)=O + [H],93.5
C-N,[CH2]C(C)(C)SC + CC([NH])=O,96.5
C-N,CSC(C)(C)C[NH] + C[C]=O,97.7
C-H,[CH2]C(=O)NCC(C)(C)SC + [H],98.4
C-H,[CH2]C(C)(CNC(C)=O)SC + [H],100.9
N-H,CSC(C)(C)C[N]C(C)=O + [H],107.3

CSC(C)(C)COC(C)=O

bond,radicals formed,bond dissociation enthalpy (kcal/mol)
C-S,C[S] + C[C](C)COC(C)=O,71.8
C-S,[CH3] + CC(=O)OCC(C)(C)[S],74.8
C-C,CS[C](C)COC(C)=O + [CH3],82.5
C-C,CS[C](C)C + [CH2]OC(C)=O,83.3
C-O,[CH2]C(C)(C)SC + CC([O])=O,88.9
C-H,[CH2]SC(C)(C)COC(C)=O + [H],94.6
C-C,CSC(C)(C)CO[C]=O + [CH3],94.9
C-H,CSC(C)(C)[CH]OC(C)=O + [H],98.1
C-H,[CH2]C(=O)OCC(C)(C)SC + [H],98.9
C-O,CSC(C)(C)C[O] + C[C]=O,100.0
C-H,[CH2]C(C)(COC(C)=O)SC + [H],101.3

CSC(C)(C)CS

bond,radicals formed,bond dissociation enthalpy (kcal/mol)
C-S,C[S] + C[C](C)CS,69.2
C-S,[CH3] + CC(C)([S])CS,73.8
C-S,[CH2]C(C)(C)SC + [SH],74.2
C-C,CS[C](C)C + [CH2]S,76.9
C-C,CS[C](C)CS + [CH3],81.0
S-H,CSC(C)(C)C[S] + [H],87.1
C-H,CSC(C)(C)[CH]S + [H],91.8
C-H,[CH2]SC(C)(C)CS + [H],93.6
C-H,[CH2]C(C)(CS)SC + [H],101.3